Calculated conformers (isolated molecules, atoms numbered as in the SMILES, hydrogens last, ±0.004 eV):

NC/C=C/C=C/C=C/C1CCC1:

| conformer | shape | ΔE (eV) |
| --- | --- | --- |
| 1 | H13-N1-C2-C3 -177°; N1-C2-C3-C4 -125°; C3-C4-C5-C6 180°; C5-C6-C7-C8 -180°; C7-C8-C9-C10 129° | 0.000 |
| 2 | H13-N1-C2-C3 -52°; N1-C2-C3-C4 117°; C3-C4-C5-C6 180°; C5-C6-C7-C8 180°; C7-C8-C9-C10 127° | 0.002 |
| 3 | H13-N1-C2-C3 176°; N1-C2-C3-C4 125°; C3-C4-C5-C6 -179°; C5-C6-C7-C8 -179°; C7-C8-C9-C10 133° | 0.047 |
| 4 | H13-N1-C2-C3 68°; N1-C2-C3-C4 7°; C3-C4-C5-C6 -179°; C5-C6-C7-C8 -179°; C7-C8-C9-C10 131° | 0.063 |

NC/C=C/C=C/C=C\C1CCC1:

| conformer | shape | ΔE (eV) |
| --- | --- | --- |
| 1 | H13-N1-C2-C3 -52°; N1-C2-C3-C4 117°; C3-C4-C5-C6 -179°; C5-C6-C7-C8 -179°; C7-C8-C9-C10 128° | 0.000 |
| 2 | H13-N1-C2-C3 53°; N1-C2-C3-C4 -114°; C3-C4-C5-C6 -179°; C5-C6-C7-C8 -180°; C7-C8-C9-C10 128° | 0.000 |
| 3 | H13-N1-C2-C3 66°; N1-C2-C3-C4 7°; C3-C4-C5-C6 -179°; C5-C6-C7-C8 -180°; C7-C8-C9-C10 130° | 0.013 |
| 4 | H13-N1-C2-C3 66°; N1-C2-C3-C4 -124°; C3-C4-C5-C6 180°; C5-C6-C7-C8 180°; C7-C8-C9-C10 179° | 0.077 |
| 5 | H13-N1-C2-C3 -53°; N1-C2-C3-C4 116°; C3-C4-C5-C6 -180°; C5-C6-C7-C8 179°; C7-C8-C9-C10 -179° | 0.078 |